Isomers of C10H15NSSi, computed (isolated molecules, 298.15 K, ±0.2 kcal/mol):

| isomer | relative enthalpy (kcal/mol) |
| --- | --- |
| C[Si](C)(C)/N=C/C=C/c1cccs1 | 0.0 |
| C[Si](C)(C)/N=C\C=C\c1cccs1 | 1.6 |
| C[Si](C)(C)/N=C/C=C\c1cccs1 | 1.8 |
| C[Si](C)(C)/N=C\C=C/c1cccs1 | 5.8 |